# Conformers of Cn1nc(C(=O)[C@@H]2N[C@H]3CN[C@H]3S2)cc1NS(=O)(=O)c1nccs1, calculated (gas phase, atoms numbered as in the SMILES, hydrogens last, machine-learned potential, ±0.1 kcal/mol)

conformer	shape	ΔE (kcal/mol)
1	N3-C4-C5-O6 -173°; C4-C5-C7-N8 -166°; C14-C15-N16-S17 -60°; C15-N16-S17-O18 58°; N16-S17-C20-N21 -53°	0.00
2	N3-C4-C5-O6 173°; C4-C5-C7-N8 40°; C14-C15-N16-S17 90°; C15-N16-S17-O18 -174°; N16-S17-C20-N21 -56°; hydrogen bond N8-H···N3 2.03 Å	0.14
3	N3-C4-C5-O6 -177°; C4-C5-C7-N8 -167°; C14-C15-N16-S17 -74°; C15-N16-S17-O18 16°; N16-S17-C20-N21 69°	2.24
4	N3-C4-C5-O6 178°; C4-C5-C7-N8 40°; C14-C15-N16-S17 -60°; C15-N16-S17-O18 60°; N16-S17-C20-N21 -55°; hydrogen bond N8-H···N3 2.05 Å	2.70
5	N3-C4-C5-O6 -4°; C4-C5-C7-N8 -166°; C14-C15-N16-S17 61°; C15-N16-S17-O18 168°; N16-S17-C20-N21 53°	4.28